Calculated positions (Å), displacements from the relaxed shape (Å), forces (kcal/mol/Å, ±0.2) and work on the way back, half of force times distance (kcal/mol), distorted molecules. Atoms in the order of the SMILES, hydrogens last

C=CN(C)Cc1ccc(C)cc1

atom x y z dx dy dz Fx Fy Fz work
C1 1.837 -0.977 3.992 -0.001 -0.008 -0.024 13.9 -25.8 60.6 0.6
C2 1.668 -0.179 2.980 -0.019 -0.006 0.032 -4.1 40.8 -62.4 1.1
N3 0.813 -0.352 1.877 -0.004 0.004 -0.009 -15.9 -25.9 20.8 0.1
C4 -0.209 -1.453 2.041 -0.066 -0.024 0.020 60.2 15.5 -8.4 2.3
C5 0.281 0.863 1.300 -0.001 0.004 0.004 -23.6 -2.2 11.0 0.0
C6 -0.114 0.678 -0.144 0.005 -0.001 0.002 -48.1 30.1 2.0 0.1
C7 0.667 -0.015 -1.031 -0.025 0.019 -0.004 47.6 -25.4 8.3 0.9
C8 0.351 -0.160 -2.362 0.014 0.005 0.001 -21.4 6.6 -12.8 0.1
C9 -0.854 0.438 -2.837 -0.022 0.026 0.023 63.0 -37.6 -39.7 1.6
C10 -1.227 0.287 -4.277 -0.003 0.050 0.023 -4.0 -41.8 -9.0 1.1
C11 -1.610 1.134 -1.984 0.026 0.007 -0.008 -63.4 39.6 21.6 0.8
C12 -1.312 1.277 -0.645 -0.025 0.024 -0.010 52.4 -30.7 15.2 1.1
H13 2.583 -0.768 4.765 -0.026 -0.026 0.030 -4.5 2.2 -12.1 0.2
H14 1.227 -1.829 4.219 -0.008 0.019 0.036 -5.3 -5.7 -5.9 0.1
H15 2.297 0.709 2.830 -0.018 0.005 -0.011 -4.0 -9.0 7.0 0.0
H16 -0.734 -1.511 1.116 -0.009 -0.008 0.010 -13.3 -2.5 -11.5 0.0
H17 -0.854 -1.278 2.882 -0.031 -0.013 0.015 -9.0 1.4 10.2 -0.2
H18 0.394 -2.368 2.169 0.014 0.003 -0.007 -13.5 5.7 2.2 0.1
H19 -0.592 1.240 1.915 -0.011 0.010 0.048 13.7 -5.3 -16.0 0.5
H20 1.041 1.623 1.360 -0.018 0.000 -0.005 9.6 7.6 1.6 0.1
H21 1.601 -0.485 -0.648 0.003 0.010 0.006 -18.5 9.1 -6.8 0.0
H22 1.016 -0.738 -3.016 0.036 -0.014 0.017 -10.2 8.2 4.5 0.2
H23 -0.369 0.214 -4.953 -0.020 -0.026 -0.006 -0.5 6.8 6.5 0.1
H24 -1.759 -0.690 -4.432 -0.018 0.022 0.016 6.8 17.6 4.7 -0.2
H25 -1.895 1.046 -4.620 -0.002 0.014 0.005 -7.7 14.0 -4.0 -0.1
H26 -2.551 1.592 -2.344 -0.003 0.008 -0.007 14.7 -6.6 3.0 0.1
H27 -1.945 1.772 0.041 -0.014 -0.035 0.004 -14.8 13.2 9.6 0.1

Sum of the work: 10.8 kcal/mol. Energy above the relaxed shape: 10.8 kcal/mol

C[S@](=O)[C@@H](O)/C=C/C(=O)c1ccco1

atom x y z dx dy dz Fx Fy Fz work
C1 -0.544 3.853 2.743 0.000 0.000 0.000 -0.6 0.2 1.7 0.0
S2 -0.164 2.111 2.555 0.000 0.000 0.000 -1.0 1.2 -1.9 0.0
O3 1.301 2.038 2.280 0.000 0.000 0.000 1.0 -0.1 -0.1 0.0
C4 -0.856 1.942 0.824 0.000 0.000 0.000 -14.1 -15.2 9.0 0.0
O5 0.075 2.539 -0.011 0.000 0.000 0.000 -3.8 -9.2 1.0 0.0
C6 -1.154 0.452 0.627 -0.063 -0.038 0.046 115.2 51.7 -91.9 6.7
C7 -0.385 -0.237 -0.286 0.000 0.000 0.000 -37.0 5.7 35.9 0.0
C8 -0.677 -1.686 -0.434 0.000 0.000 0.000 3.7 0.1 -3.4 0.0
O9 -1.571 -2.246 0.177 0.000 0.000 0.000 -0.7 -0.8 0.5 0.0
C10 0.166 -2.451 -1.356 0.000 0.000 0.000 -0.4 -1.9 0.0 0.0
C11 0.166 -3.776 -1.679 0.000 0.000 0.000 -0.3 0.2 0.0 0.0
C12 1.215 -3.956 -2.623 0.000 0.000 0.000 -0.2 0.1 0.2 0.0
C13 1.773 -2.729 -2.802 0.000 0.000 0.000 -0.5 0.1 0.5 0.0
O14 1.152 -1.800 -2.041 0.000 0.000 0.000 0.3 0.3 -0.1 0.0
H15 -0.186 4.385 1.866 0.000 0.000 0.000 0.2 0.1 -0.4 0.0
H16 -1.620 3.968 2.870 0.000 0.000 0.000 0.7 -0.1 -0.1 0.0
H17 -0.025 4.189 3.637 0.000 0.000 0.000 -0.1 0.4 -0.2 0.0
H18 -1.792 2.503 0.797 0.000 0.000 0.000 0.7 2.0 0.1 0.0
H19 0.941 2.388 0.419 0.000 0.000 0.000 0.2 -0.4 0.3 0.0
H20 -1.867 0.009 1.165 0.000 0.000 0.000 -62.1 -38.8 46.7 0.0
H21 0.394 0.207 -0.887 0.000 0.000 0.000 -2.1 4.3 3.2 0.0
H22 -0.509 -4.511 -1.279 0.000 0.000 0.000 0.2 0.2 -0.1 0.0
H23 1.518 -4.867 -3.105 0.000 0.000 0.000 0.1 -0.1 -0.1 0.0
H24 2.584 -2.372 -3.409 0.000 0.000 0.000 0.5 0.3 -0.4 0.0

Sum of the work: 6.7 kcal/mol. Energy above the relaxed shape: 6.5 kcal/mol

O=C1[C@H](CCO)CC[C@H]1C1CCC1

atom x y z dx dy dz Fx Fy Fz work
O1 -0.651 0.614 1.702 0.000 0.000 0.000 -0.1 0.3 0.4 0.0
C2 -0.576 0.005 0.657 0.000 0.000 0.000 -0.1 0.2 -0.2 0.0
C3 -1.650 -0.068 -0.421 0.000 0.000 0.000 0.0 0.2 -0.6 0.0
C4 -3.094 -0.235 0.044 0.000 0.000 0.000 0.0 -0.1 0.3 0.0
C5 -3.725 0.980 0.714 0.000 0.000 0.000 -0.5 -0.2 0.0 0.0
O6 -3.356 1.155 2.061 0.000 0.000 0.000 -0.4 0.0 -0.2 0.0
C7 -1.140 -1.182 -1.339 0.000 0.000 0.000 0.0 -0.1 0.3 0.0
C8 0.385 -1.067 -1.264 0.000 0.000 0.000 -0.3 -0.2 0.1 0.0
C9 0.648 -0.783 0.217 0.000 0.000 0.000 1.2 -1.2 -0.6 0.0
C10 1.943 -0.100 0.604 0.000 0.000 0.000 13.6 -9.6 6.5 0.0
C11 3.332 -0.712 0.141 0.043 -0.056 0.051 -69.7 89.4 -85.6 6.2
C12 3.797 0.800 0.014 0.000 0.000 0.000 2.9 -14.6 9.5 0.0
C13 2.324 1.265 -0.017 0.000 0.000 0.000 5.6 -13.5 -1.8 0.0
H14 -1.559 0.887 -0.959 0.000 0.000 0.000 -0.1 -0.3 0.2 0.0
H15 -3.687 -0.475 -0.843 0.000 0.000 0.000 0.1 0.0 0.1 0.0
H16 -3.171 -1.090 0.720 0.000 0.000 0.000 0.0 0.3 -0.2 0.0
H17 -3.499 1.877 0.122 0.000 0.000 0.000 0.1 0.1 0.0 0.0
H18 -4.808 0.859 0.713 0.000 0.000 0.000 0.2 0.0 0.1 0.0
H19 -2.391 1.137 2.104 0.000 0.000 0.000 0.5 0.0 0.2 0.0
H20 -1.527 -1.094 -2.352 0.000 0.000 0.000 -0.1 0.0 -0.1 0.0
H21 -1.460 -2.149 -0.943 0.000 0.000 0.000 0.1 0.2 -0.1 0.0
H22 0.895 -1.960 -1.618 0.000 0.000 0.000 0.2 0.0 0.0 0.0
H23 0.721 -0.227 -1.875 0.000 0.000 0.000 0.1 0.1 0.0 0.0
H24 0.578 -1.735 0.761 0.000 0.000 0.000 0.0 0.3 0.0 0.0
H25 1.975 -0.006 1.690 0.000 0.000 0.000 -2.6 1.5 0.7 0.0
H26 3.825 -1.362 0.722 0.000 0.000 0.000 40.5 -52.5 48.8 0.0
H27 3.180 -1.081 -0.908 0.000 0.000 0.000 7.6 -1.3 21.8 0.0
H28 4.433 1.072 -0.826 0.000 0.000 0.000 0.1 -1.5 0.0 0.0
H29 4.284 1.097 0.941 0.000 0.000 0.000 0.6 3.4 -0.1 0.0
H30 2.051 2.160 0.537 0.000 0.000 0.000 0.6 -1.0 0.5 0.0
H31 1.968 1.356 -1.044 0.000 0.000 0.000 -0.1 0.2 0.0 0.0

Sum of the work: 6.2 kcal/mol. Energy above the relaxed shape: 5.9 kcal/mol

C=CCO (allyl alcohol)

atom x y z dx dy dz Fx Fy Fz work
C1 0.375 1.428 0.480 0.000 0.000 0.000 58.1 -4.3 -8.1 0.0
C2 -0.424 0.370 0.357 0.000 0.000 0.000 3.2 -1.6 -0.6 0.0
C3 0.067 -0.994 -0.004 0.000 0.000 0.000 0.0 -0.6 -0.1 0.0
O4 -0.541 -1.481 -1.194 0.000 0.000 0.000 -0.1 0.2 0.0 0.0
H5 -0.010 2.403 0.741 0.000 0.000 0.000 2.3 0.3 -0.3 0.0
H6 1.551 1.331 0.316 0.107 -0.009 -0.016 -63.1 5.0 8.9 3.5
H7 -1.493 0.471 0.501 0.000 0.000 0.000 -0.1 0.7 0.1 0.0
H8 1.157 -0.986 -0.094 0.000 0.000 0.000 -0.3 0.4 0.0 0.0
H9 -0.200 -1.714 0.768 0.000 0.000 0.000 -0.1 0.0 -0.1 0.0
H10 -0.376 -0.837 -1.886 0.000 0.000 0.000 0.0 -0.1 0.1 0.0

Sum of the work: 3.5 kcal/mol. Energy above the relaxed shape: 3.9 kcal/mol